Computed heats of reaction (gas phase, 298.15 K, from a machine-learned potential, ±2 kJ/mol)

| reaction | ΔH (kJ/mol) | Gibbs energy of reaction (kJ/mol) |
| --- | --- | --- |
| COC(=O)CC(N)=S + methane (C) -> CCC(=O)OC + NC=S | 32.6 | 21.3 |
| CP(C)C1=CC1P(C)C + hydrogen ([H][H]) -> CP(C)C1CC1P(C)C | -217.5 | -176.3 |
| CN(C)CC(O)C(O)F + chlorine (ClCl) -> CN(C)C(Cl)C(O)C(O)F + hydrogen chloride (Cl) | -137.3 | -136.1 |
| C=C(CN)C1CC1 + methane (C) -> vinylcyclopropane (C=CC1CC1) + ethylamine (CCN) | 25.3 | 16.4 |
| CN(C)CC(=O)C(=O)O + water (O) -> CN(C)CC(O)(O)C(=O)O | -55.8 | -3.6 |
| C=CCC=NN + hydrogen ([H][H]) -> C=CCCNN | -62.6 | -30.3 |